Relaxed molecules: computed positions (Å); atoms in no particular order

atom x y z
H1 -0.191 1.277 -0.791
C2 -0.646 -0.866 1.912
N3 1.967 1.004 1.007
H4 0.242 -1.493 1.806
H5 1.675 -0.943 0.129
H6 -1.628 -0.791 -1.403
H7 1.885 -0.580 -3.640
O8 1.858 1.863 -2.053
H9 2.887 1.266 1.322
H10 -2.028 1.491 1.533
O11 0.380 2.525 1.858
S12 2.369 0.538 -1.633
C13 1.516 -0.691 -2.624
H14 -0.501 -1.916 -0.627
H15 -2.567 1.162 -0.116
C16 -1.025 -0.189 0.595
C17 0.108 0.711 0.094
C18 -2.249 0.699 0.819
C19 -1.349 -1.250 -0.452
H20 -3.079 0.104 1.202
H21 -0.453 -0.129 2.692
H22 -2.187 -1.861 -0.118
C23 0.751 1.635 1.146
H24 0.448 -0.492 -2.592
H25 -1.463 -1.505 2.246
C26 1.536 0.122 -0.060
H27 1.745 -1.689 -2.253

Bonds of each atom but hydrogen, with their lengths:
C2: H4 1.092, C16 1.529, H21 1.090, H25 1.090
N3: H9 1.007, C23 1.377, C26 1.450
O8: S12 1.481
O11: C23 1.199
S12: O8 1.481, C13 1.794, C26 1.828
C13: H7 1.087, S12 1.794, H24 1.087, H27 1.089
C16: C2 1.529, C17 1.531, C18 1.529, C19 1.525
C17: H1 1.092, C16 1.531, C23 1.541, C26 1.552
C18: H10 1.089, H15 1.091, C16 1.529, H20 1.091
C19: H6 1.092, H14 1.092, C16 1.525, H22 1.090
C23: N3 1.377, O11 1.199, C17 1.541
C26: N3 1.450, H5 1.091, S12 1.828, C17 1.552

Double bonds: O8=S12, O11=C23

SMILES: C[S@@](=O)[C@H]1NC(=O)[C@@H]1C(C)(C)C

Atoms in the order of the SMILES: C13, S12, O8, C26, N3, C23, O11, C17, C16, C19, C18, C2

atom x y z
O1 -1.119 -0.689 -0.813
O2 0.102 -0.449 2.187
C3 1.296 -2.294 2.572
H4 2.452 -2.108 0.643
C5 -1.641 1.420 -2.372
O6 -0.554 1.386 -1.518
H7 -2.249 0.529 -2.367
H8 -2.707 2.519 -3.774
C9 -1.858 2.499 -3.110
C10 0.950 -0.622 1.137
C11 0.327 -1.478 3.048
C12 -0.388 0.257 -0.777
H13 1.717 0.278 -0.614
H14 0.907 1.401 0.458
H15 1.672 -3.181 3.048
H16 -0.274 -1.485 3.937
C17 0.865 0.389 0.058
H18 -1.206 3.357 -3.060
C19 1.705 -1.732 1.319

Bonds of each atom but hydrogen, with their lengths:
O1: C12 1.196
O2: C10 1.361, C11 1.360
C3: C11 1.353, H15 1.075, C19 1.433
C5: O6 1.383, H7 1.079, C9 1.325
O6: C5 1.383, C12 1.361
C9: C5 1.325, H8 1.078, H18 1.079
C10: O2 1.361, C17 1.481, C19 1.355
C11: O2 1.360, C3 1.353, H16 1.073
C12: O1 1.196, O6 1.361, C17 1.512
C17: C10 1.481, C12 1.512, H13 1.091, H14 1.089
C19: C3 1.433, H4 1.075, C10 1.355

Double bonds: O1=C12, C5=C9
Aromatic bonds: O2:C10, O2:C11, C3:C11, C3:C19, C10:C19

SMILES: C=COC(=O)Cc1ccco1

Atoms in the order of the SMILES: C9, C5, O6, C12, O1, C17, C10, C19, C3, C11, O2

atom x y z
H1 -1.210 0.843 2.310
H2 2.797 0.895 1.345
H3 -0.593 -1.940 -3.457
C4 -0.277 0.849 2.882
H5 -3.742 0.418 -1.955
C6 1.657 -0.215 -0.008
O7 0.534 1.943 2.512
H8 -0.398 0.168 -0.674
H9 0.233 -0.105 2.725
C10 -2.920 -0.242 -2.078
C11 -1.995 -0.999 -2.227
H12 -0.504 0.965 3.938
H13 -0.036 1.823 0.531
H14 1.193 -2.224 -1.696
C15 1.851 0.823 0.822
H16 -1.184 -2.922 -2.143
H17 1.320 2.883 0.926
C18 0.871 1.912 1.135
C19 0.453 -0.495 -0.771
H20 2.468 -0.924 -0.133
C21 0.349 -1.551 -1.587
C22 -0.865 -1.908 -2.399

Bonds of each atom but hydrogen, with their lengths:
C4: H1 1.094, O7 1.411, H9 1.093, H12 1.086
C6: C15 1.343, C19 1.453, H20 1.084
O7: C4 1.411, C18 1.418
C10: H5 1.061, C11 1.205
C11: C10 1.205, C22 1.460
C15: H2 1.083, C6 1.343, C18 1.498
C18: O7 1.418, H13 1.093, C15 1.498, H17 1.090
C19: C6 1.453, H8 1.083, C21 1.339
C21: H14 1.085, C19 1.339, C22 1.504
C22: H3 1.093, C11 1.460, H16 1.093, C21 1.504

Double bonds: C6=C15, C19=C21
Triple bond: C10#C11

SMILES: C#CC/C=C/C=C\COC

Atoms in the order of the SMILES: C10, C11, C22, C21, C19, C6, C15, C18, O7, C4

atom x y z
C1 0.079 -1.443 -1.501
H2 1.242 2.406 0.942
H3 -2.081 -0.052 3.332
C4 -1.756 0.286 2.380
H5 0.807 1.104 -1.246
H6 -0.979 2.224 -0.048
H7 1.769 -1.066 -0.294
O8 -0.408 -0.856 -2.434
O9 2.369 0.780 1.283
C10 1.453 1.340 0.737
H11 0.292 -1.270 0.603
O12 0.128 -2.786 -1.437
H13 -0.276 -3.113 -2.251
H14 -1.557 0.751 -0.799
C15 -0.919 1.135 -0.005
C16 0.530 0.694 -0.269
C17 0.709 -0.811 -0.294
C18 -1.404 0.678 1.297

Bonds of each atom but hydrogen, with their lengths:
C1: O8 1.205, O12 1.345, C17 1.501
C4: H3 1.061, C18 1.204
O8: C1 1.205
O9: C10 1.204
C10: H2 1.106, O9 1.204, C16 1.510
O12: C1 1.345, H13 0.966
C15: H6 1.091, H14 1.089, C16 1.537, C18 1.463
C16: H5 1.095, C10 1.510, C15 1.537, C17 1.516
C17: C1 1.501, H7 1.090, H11 1.090, C16 1.516
C18: C4 1.204, C15 1.463

Double bonds: C1=O8, O9=C10
Triple bond: C4#C18

SMILES: C#CC[C@@H](C=O)CC(=O)O

Atoms in the order of the SMILES: C4, C18, C15, C16, C10, O9, C17, C1, O8, O12